Heats of reaction, computed (gas phase, 298.15 K, machine-learned potential, ±0.03 eV)

| reaction | ΔH (eV) | ΔG (eV) | log10 K |
| --- | --- | --- | --- |
| CS(=O)(=O)CC(=O)C=CCN + [H][H] (hydrogen) -> CS(=O)(=O)CC(=O)CCCN | -1.248 | -0.841 | 14.2 |
| CS(=O)(=O)CC(=O)C=CCN + O (water) -> CS(=O)(=O)CC(=O)CC(O)CN | -0.587 | -0.050 | 0.8 |
| CS(=O)(=O)CC(=O)C=CCO + ClCl (chlorine) -> CS(=O)(=O)C(Cl)C(=O)C=CCO + Cl (hydrogen chloride) | -0.964 | -0.949 | 16.0 |
| CS(=O)(=O)CC(=O)C=CCO + ClCl (chlorine) -> CS(=O)(=O)CC(=O)C=CC(O)Cl + Cl (hydrogen chloride) | -1.362 | -1.332 | 22.5 |
| CS(=O)(=O)CC(=O)C=CCS + C (methane) -> C=CCS + CC(=O)CS(C)(=O)=O | 0.213 | 0.101 | -1.7 |
| CS(=O)(=O)CC(=O)C=CCS + CO (methanol) -> COC(O)(C=CCS)CS(C)(=O)=O | -0.328 | 0.245 | -4.1 |
| CS(=O)(=O)CC(=O)C=CC[N+](=O)[O-] + Cl (hydrogen chloride) -> CS(=O)(=O)CC(=O)C(Cl)CC[N+](=O)[O-] | -0.628 | -0.124 | 2.1 |
| CS(=O)(=O)CC(=O)C=CC[N+](=O)[O-] + Br (hydrogen bromide) -> CS(=O)(=O)CC(=O)CC(Br)C[N+](=O)[O-] | -0.711 | -0.207 | 3.5 |
| CS(=O)(=O)CC=CC(=O)CBr + ClCl (chlorine) -> CS(=O)(=O)CC=CC(=O)C(Cl)Br + Cl (hydrogen chloride) | -1.075 | -1.047 | 17.7 |
| CS(=O)(=O)CC=CC(=O)CBr + CO (methanol) -> COC(O)(C=CCS(C)(=O)=O)CBr | -0.446 | 0.157 | -2.7 |
| CS(=O)(=O)CC=CC(=O)CC#N + Br (hydrogen bromide) -> CS(=O)(=O)CC(Br)CC(=O)CC#N | -0.627 | -0.135 | 2.3 |
| CS(=O)(=O)CC=CC(=O)CC#N + BrBr (bromine) -> CS(=O)(=O)CC(Br)C(Br)C(=O)CC#N | -0.936 | -0.396 | 6.7 |
| CS(=O)(=O)CC=CC(=O)CC(N)=O + ClCl (chlorine) -> CS(=O)(=O)CC=CC(=O)C(Cl)C(N)=O + Cl (hydrogen chloride) | -1.100 | -1.055 | 17.8 |
| CS(=O)(=O)CC=CC(=O)CC(N)=O + O (water) -> CS(=O)(=O)CC=CC(=O)CC(=O)O + N (ammonia) | 0.127 | 0.120 | -2.0 |
| CS(=O)(=O)CC=CC(=O)CCN + Br (hydrogen bromide) -> CS(=O)(=O)CC(Br)CC(=O)CCN | -0.629 | -0.158 | 2.7 |
| CS(=O)(=O)CC=CC(=O)CCN + BrBr (bromine) -> CS(=O)(=O)CC(Br)C(Br)C(=O)CCN | -0.944 | -0.426 | 7.2 |